Calculated enthalpies of homolysis (gas phase, 298.15 K, some bonds left out, ±0.5 kcal/mol):

**CSC1CCCC(N)N1**

| bond | radicals formed | enthalpy of homolysis (kcal/mol) |
| --- | --- | --- |
| C-S | [CH3] + NC1CCCC([S])N1 | 74.5 |
| C-S | C[S] + NC1CCC[CH]N1 | 67.0 |
| C-N | CSC1CCC[CH]N1 + [NH2] | 83.2 |
| C-H | [CH2]SC1CCCC(N)N1 + [H] | 92.9 |
| C-H | CS[C]1CCCC(N)N1 + [H] | 88.4 |
| C-H | CSC1[CH]CCC(N)N1 + [H] | 100.3 |
| C-H | CSC1C[CH]CC(N)N1 + [H] | 99.0 |
| C-H | CSC1CC[CH]C(N)N1 + [H] | 100.8 |
| C-H | CSC1CCC[C](N)N1 + [H] | 91.3 |
| N-H | CSC1CCCC([NH])N1 + [H] | 101.7 |
| N-H | CSC1CCCC(N)[N]1 + [H] | 96.1 |

**CSC1CCCC(NC(C)=O)N1**

| bond | radicals formed | enthalpy of homolysis (kcal/mol) |
| --- | --- | --- |
| C-S | [CH3] + CC(=O)NC1CCCC([S])N1 | 73.2 |
| C-S | C[S] + CC(=O)NC1CCC[CH]N1 | 67.4 |
| C-N | CSC1CCC[CH]N1 + CC([NH])=O | 91.7 |
| C-N | CSC1CCCC([NH])N1 + C[C]=O | 96.6 |
| C-C | CSC1CCCC(N[C]=O)N1 + [CH3] | 88.1 |
| C-H | [CH2]SC1CCCC(NC(C)=O)N1 + [H] | 93.5 |
| C-H | CS[C]1CCCC(NC(C)=O)N1 + [H] | 87.5 |
| C-H | CSC1[CH]CCC(NC(C)=O)N1 + [H] | 99.1 |
| C-H | CSC1C[CH]CC(NC(C)=O)N1 + [H] | 98.4 |
| C-H | CSC1CC[CH]C(NC(C)=O)N1 + [H] | 100.2 |
| C-H | CSC1CCC[C](NC(C)=O)N1 + [H] | 89.7 |
| C-H | [CH2]C(=O)NC1CCCC(SC)N1 + [H] | 98.4 |
| N-H | CSC1CCCC(NC(C)=O)[N]1 + [H] | 95.3 |